Calculated conformers (isolated molecules, atoms numbered as in the SMILES, hydrogens last, from a machine-learned potential, ±0.4 kJ/mol)

**Cc1ccc(N2C[C@H]2C2CC2)cc1**

conformer: shape, energy above the lowest (kJ/mol)
1: C4-C5-N6-C7 -52°; C7-C8-C9-C10 177°, 0.00
2: C4-C5-N6-C7 129°; C7-C8-C9-C10 -55°, 1.85
3: C4-C5-N6-C7 44°; C7-C8-C9-C10 173°, 3.66
4: C4-C5-N6-C7 -139°; C7-C8-C9-C10 9°, 6.52

**CN(CC1CCC1)C(=O)CC(F)(F)F**

1: C1-N2-C3-C4 76°; N2-C3-C4-C5 171°; C1-N2-C8-O9 -176°; N2-C8-C10-C11 -87°; C8-C10-C11-F12 -176°, 0.00
2: C1-N2-C3-C4 93°; N2-C3-C4-C5 -72°; C1-N2-C8-O9 -177°; N2-C8-C10-C11 84°; C8-C10-C11-F12 176°, 1.93
3: C1-N2-C3-C4 -96°; N2-C3-C4-C5 -59°; C1-N2-C8-O9 -172°; N2-C8-C10-C11 90°; C8-C10-C11-F12 176°, 2.13
4: C1-N2-C3-C4 80°; N2-C3-C4-C5 70°; C1-N2-C8-O9 178°; N2-C8-C10-C11 87°; C8-C10-C11-F12 -64°, 2.43
5: C1-N2-C3-C4 -98°; N2-C3-C4-C5 -58°; C1-N2-C8-O9 -172°; N2-C8-C10-C11 -90°; C8-C10-C11-F12 64°, 4.33

**CC(=O)c1cccc(-c2ccco2)c1**

1: C1-C2-C4-C5 0°; C7-C8-C9-C10 -180°, 0.00
2: C1-C2-C4-C5 180°; C7-C8-C9-C10 -1°, 0.35
3: C1-C2-C4-C5 180°; C7-C8-C9-C10 -180°, 1.05
4: C1-C2-C4-C5 0°; C7-C8-C9-C10 -1°, 2.01